Geometry, calculated (gas phase, Å, at the energy minimum):

22
C8H11O2P
C 0.158 0.494 0.811
C 2.511 -0.014 1.325
H -1.327 -1.670 -0.358
O -0.485 2.611 -0.025
H 1.769 1.804 0.401
P -1.692 0.580 -1.312
C -2.175 -1.091 -0.723
C 2.119 -1.308 1.882
H -2.633 -1.630 -1.552
H -1.180 3.075 -0.500
H 0.483 -0.505 -1.743
H -0.477 -0.252 -3.216
C -0.179 0.185 -2.264
H -0.120 -0.465 1.232
O 3.683 0.311 1.304
H -2.921 -1.003 0.066
C 1.812 -2.379 2.345
H 1.562 -3.325 2.760
H -1.768 1.322 0.986
H 0.360 1.109 -2.471
C 1.447 0.852 0.799
C -0.950 1.302 0.255

Structure: C#CC(=O)/C=C/[C@@H](O)P(C)C